## Enthalpies of isomers, calculated (gas phase, 298.15 K)

### C8H9N3OS (±2 kJ/mol)

{"isomer": "CC(=O)N[C@@H]1CSc2ncncc21", "enthalpy_above_the_lowest_of_these_kj_per_mol": 67.2}
{"isomer": "NC(=O)NC(=S)Nc1ccccc1", "enthalpy_above_the_lowest_of_these_kj_per_mol": 0.0}
{"isomer": "CC(C)Sc1nncc2ncoc12", "enthalpy_above_the_lowest_of_these_kj_per_mol": 236.4}
{"isomer": "O=C(N[C@@H]1C[C@@H]2C[C@@H]21)c1nncs1", "enthalpy_above_the_lowest_of_these_kj_per_mol": 302.2}

### C12H11N5O4S (±1.3 kJ/mol)

{"isomer": "COc1nnccc1C(=O)O[C@@H](/C=N/O)/N=C\\c1ccns1", "enthalpy_above_the_lowest_of_these_kj_per_mol": 19.1}
{"isomer": "COc1nnccc1C(=O)O[C@@H](/C=N/O)/N=C/c1ccns1", "enthalpy_above_the_lowest_of_these_kj_per_mol": 0.0}
{"isomer": "COc1nnccc1C(=O)O[C@@H](/C=N\\O)/N=C/c1ccns1", "enthalpy_above_the_lowest_of_these_kj_per_mol": 2.5}
{"isomer": "COc1nnccc1C(=O)O[C@@H](/C=N\\O)/N=C\\c1ccns1", "enthalpy_above_the_lowest_of_these_kj_per_mol": 24.4}

### C9H14O5 (±1 kJ/mol)

{"isomer": "COC(=O)[C@@H]1CCC[C@H](OC(C)=O)O1", "enthalpy_above_the_lowest_of_these_kj_per_mol": 3.0}
{"isomer": "COC(=O)[C@@H]1CCC[C@@H](OC(C)=O)O1", "enthalpy_above_the_lowest_of_these_kj_per_mol": 0.0}

### C12H24N2O2S2 (±1.2 kJ/mol)

{"isomer": "CC(C)(C)[C@@H]1CS[C@@H](S(N)(=O)=O)[C@@H]2NCCC[C@@H]21", "enthalpy_above_the_lowest_of_these_kj_per_mol": 0.0}
{"isomer": "CC(C)(C)[C@@H]1CS[C@H](S(N)(=O)=O)[C@@H]2NCCC[C@@H]21", "enthalpy_above_the_lowest_of_these_kj_per_mol": 16.1}
{"isomer": "CC(C)(C)[C@@H]1CS[C@@H](S(N)(=O)=O)[C@@H]2NCCC[C@H]21", "enthalpy_above_the_lowest_of_these_kj_per_mol": 7.4}
{"isomer": "CC(C)(C)[C@@H]1CS[C@@H](S(N)(=O)=O)[C@H]2NCCC[C@@H]21", "enthalpy_above_the_lowest_of_these_kj_per_mol": 10.0}

### C9H9ClF3N3O2 (±1.2 kJ/mol)

{"isomer": "O=C(Nc1coc(C(F)(F)F)n1)[C@@H]1CCN[C@@H]1Cl", "enthalpy_above_the_lowest_of_these_kj_per_mol": 1.6}
{"isomer": "O=C(Nc1coc(C(F)(F)F)n1)[C@@H]1CCN[C@H]1Cl", "enthalpy_above_the_lowest_of_these_kj_per_mol": 0.0}

### C6H6O2 (±0.8 kJ/mol)

{"isomer": "C#C/C=C\\OC(C)=O", "enthalpy_above_the_lowest_of_these_kj_per_mol": 0.0}
{"isomer": "C#C/C=C/OC(C)=O", "enthalpy_above_the_lowest_of_these_kj_per_mol": 0.8}

### C12H14O3 (±3 kJ/mol)

{"isomer": "COC(=O)c1cccc(CCC(C)=O)c1", "enthalpy_above_the_lowest_of_these_kj_per_mol": 32.6}
{"isomer": "CC(=O)CCc1cccc(OC(C)=O)c1", "enthalpy_above_the_lowest_of_these_kj_per_mol": 34.0}
{"isomer": "CC(=O)OCCc1cccc(C(C)=O)c1", "enthalpy_above_the_lowest_of_these_kj_per_mol": 21.2}
{"isomer": "COCc1cccc(/C=C/C(=O)OC)c1", "enthalpy_above_the_lowest_of_these_kj_per_mol": 146.1}
{"isomer": "CC(=O)CCc1cccc(CC(=O)O)c1", "enthalpy_above_the_lowest_of_these_kj_per_mol": 0.0}
{"isomer": "COC(=O)CCc1cccc(C(C)=O)c1", "enthalpy_above_the_lowest_of_these_kj_per_mol": 31.0}

### C4H8N2O3 (±0.8 kJ/mol)

{"isomer": "O=[N+]([O-])[C@@H]1N[C@@H]1CCO", "enthalpy_above_the_lowest_of_these_kj_per_mol": 9.3}
{"isomer": "O=[N+]([O-])[C@@H]1N[C@H]1CCO", "enthalpy_above_the_lowest_of_these_kj_per_mol": 0.0}